Calculated isomers (isolated molecules, 298.15 K)

**C7H14O2SSi (±0.009 eV)**

isomer	enthalpy above the lowest of these (eV)
C=C[C@H](OC/C=C/[SiH3])[S@@](C)=O	0.000
C=C[C@H](OC/C=C/[SiH3])[S@](C)=O	0.024
C=C[C@H](OC/C=C\[SiH3])[S@@](C)=O	0.076
C=C[C@H](OC/C=C\[SiH3])[S@](C)=O	0.090

**C19H24O2S2 (±0.014 eV)**

isomer	enthalpy above the lowest of these (eV)
O=C(Oc1ccccc1)[C@H]1SC[C@H]2[C@@H]3CCCC[C@@H]3CC[C@@H]2S1	0.000
O=C(Oc1ccccc1)[C@H]1SC[C@H]2[C@@H]3CCCC[C@H]3CC[C@@H]2S1	0.137
O=C(Oc1ccccc1)[C@H]1SC[C@@H]2[C@H]3CCCC[C@H]3CC[C@H]2S1	0.256
O=C(Oc1ccccc1)[C@H]1SC[C@H]2[C@H]3CCCC[C@@H]3CC[C@H]2S1	0.337

**C12H16ClN3O3 (±0.013 eV)**

isomer	enthalpy above the lowest of these (eV)
O=C(O)N(c1ccccn1)[C@H]1CC[C@H](Cl)[C@@H](NO)C1	0.000
O=C(O)N(c1ccccn1)[C@H]1CC[C@@H](Cl)[C@H](NO)C1	0.102
O=C(O)N(c1ccccn1)[C@H]1CC[C@H](Cl)[C@H](NO)C1	0.106
O=C(O)N(c1ccccn1)[C@H]1CC[C@@H](Cl)[C@@H](NO)C1	0.188

**C10H16O2S (±0.01 eV)**

isomer	enthalpy above the lowest of these (eV)
COC(=O)[C@]12CCCS[C@H]1CCC2	0.000
COC(=O)[C@]12CCCS[C@@H]1CCC2	0.080

**C7H6ClNO (±0.02 eV)**

isomer	enthalpy above the lowest of these (eV)
CC(=O)c1cccc(Cl)n1	0.000
CC(=O)c1cc(Cl)ccn1	0.069
CC(=O)c1ccc(Cl)nc1	0.077
CC(=O)c1ccc(Cl)cn1	0.090
CC(=O)c1ccnc(Cl)c1	0.121
CC(=O)c1cncc(Cl)c1	0.189
CC(=O)c1cnccc1Cl	0.325
CC(=O)c1ccncc1Cl	0.355
CC#Cc1cc(CCl)no1	3.015
CC#Cc1cc(CCl)on1	3.110
C#CCc1cc(CCl)no1	3.195
C#CCc1cc(CCl)on1	3.245

**C7H9O2P (±0.009 eV)**

isomer	enthalpy above the lowest of these (eV)
c1coc([P@H]C[C@@H]2CO2)c1	0.000
c1coc([P@H]C[C@H]2CO2)c1	0.028